Tautomers (computed, isolated molecules, 298.15 K, machine-learned potential, ±0.5 kcal/mol)

| tautomer A | tautomer B | ΔH (A to B) (kcal/mol) | ΔG (A to B) (kcal/mol) | B at equilibrium (%) |
| --- | --- | --- | --- | --- |
| NC=COc1ccccc1 | N=CCOc1ccccc1 | 0.9 | 1.0 | 16 |
| NC=Cc1ccc(Cl)cc1 | N=CCc1ccc(Cl)cc1 | 1.7 | 1.1 | 13 |